Isomers (computed, gas phase, 298.15 K, from a machine-learned potential, ±0.2 kcal/mol)

C12H12O:

isomer: enthalpy above the lowest of these (kcal/mol)
C#CC/C(=C\c1ccco1)C1CC1: 0.0
C#CC/C(=C/c1ccco1)C1CC1: 0.4

C5H7FN2:

C/N=C(\C#N)CCF: 0.0
C/N=C(/C#N)CCF: 3.2